Electron affinities of radicals (computed, isolated molecules, 298.15 K, from a machine-learned potential, ±0.5 kcal/mol)

{"radical": "[CH2]C(=O)c1nccc(C(=O)O)n1", "anion": "[CH2-]C(=O)c1nccc(C(=O)O)n1", "electron_affinity_kcal_per_mol": 58.8}
{"radical": "CC(=O)c1nccc(C([O])=O)n1", "anion": "CC(=O)c1nccc(C(=O)[O-])n1", "electron_affinity_kcal_per_mol": 95.8}
{"radical": "[CH2]C(=O)c1nccc(C2CCC2)n1", "anion": "[CH2-]C(=O)c1nccc(C2CCC2)n1", "electron_affinity_kcal_per_mol": 45.8}
{"radical": "[CH2]C(=O)c1nccc(O)n1", "anion": "[CH2-]C(=O)c1nccc(O)n1", "electron_affinity_kcal_per_mol": 47.9}
{"radical": "CC(=O)c1nccc([O])n1", "anion": "CC(=O)c1nccc([O-])n1", "electron_affinity_kcal_per_mol": 87.0}
{"radical": "[CH2]C(=O)c1nccc(S(C)=O)n1", "anion": "[CH2-]C(=O)c1nccc(S(C)=O)n1", "electron_affinity_kcal_per_mol": 54.2}
{"radical": "[CH2]S(=O)c1ccnc(C(C)=O)n1", "anion": "[CH2-]S(=O)c1ccnc(C(C)=O)n1", "electron_affinity_kcal_per_mol": 54.3}
{"radical": "[CH2]C(=O)c1nccc([N+](=O)[O-])n1", "anion": "[CH2-]C(=O)c1nccc([N+](=O)[O-])n1", "electron_affinity_kcal_per_mol": 56.7}
{"radical": "[CH2]C(=O)c1nccc([Si](C)(C)C)n1", "anion": "[CH2-]C(=O)c1nccc([Si](C)(C)C)n1", "electron_affinity_kcal_per_mol": 46.2}
{"radical": "[CH2]C(=O)c1ncccn1", "anion": "[CH2-]C(=O)c1ncccn1", "electron_affinity_kcal_per_mol": 45.8}
{"radical": "CC(C)(C)c1ccnc(C([NH])=O)n1", "anion": "CC(C)(C)c1ccnc(C([NH-])=O)n1", "electron_affinity_kcal_per_mol": 66.7}
{"radical": "CC(C)(C)c1ccnc([S])n1", "anion": "CC(C)(C)c1ccnc([S-])n1", "electron_affinity_kcal_per_mol": 63.4}